## Bond dissociation enthalpy by substituent, calculated (gas phase, 298.15 K, machine-learned potential, ±0.6 kcal/mol)

substituent	molecule	product	bond dissociation enthalpy (kcal/mol)
ethyl	CCCC(=O)Nc1cccc(Cl)c1	CCC[C]=O + [NH]c1cccc(Cl)c1	83.8
mercapto	O=C(CS)Nc1cccc(Cl)c1	O=[C]CS + [NH]c1cccc(Cl)c1	85.4
benzyl	O=C(CCc1ccccc1)Nc1cccc(Cl)c1	O=[C]CCc1ccccc1 + [NH]c1cccc(Cl)c1	85.7
nitro	O=C(C[N+](=O)[O-])Nc1cccc(Cl)c1	O=[C]C[N+](=O)[O-] + [NH]c1cccc(Cl)c1	86.8
acetyl	CC(=O)CC(=O)Nc1cccc(Cl)c1	CC(=O)C[C]=O + [NH]c1cccc(Cl)c1	86.9

substituent	molecule	product	bond dissociation enthalpy (kcal/mol)
dimethylphosphino	CC(=O)CCc1cccc(P(C)C)c1	CC(=O)CCc1c[c]cc(P(C)C)c1 + [H]	112.1
H	CC(=O)CCc1ccccc1	CC(=O)CCc1c[c]ccc1 + [H]	112.4
formyl	CC(=O)CCc1cccc(C=O)c1	CC(=O)CCc1c[c]cc(C=O)c1 + [H]	112.8
carboxy	CC(=O)CCc1cccc(C(=O)O)c1	CC(=O)CCc1c[c]cc(C(=O)O)c1 + [H]	112.9
acetoxy	CC(=O)CCc1cccc(OC(C)=O)c1	CC(=O)CCc1c[c]cc(OC(C)=O)c1 + [H]	113.0

substituent	molecule	product	bond dissociation enthalpy (kcal/mol)
methyl	CCC(O)CC(C)(C)C	CCC([O])CC(C)(C)C + [H]	104.6
H	CC(O)CC(C)(C)C	CC([O])CC(C)(C)C + [H]	104.6
amino	CC(C)(C)CC(O)CN	CC(C)(C)CC([O])CN + [H]	106.6
mercapto	CC(C)(C)CC(O)CS	CC(C)(C)CC([O])CS + [H]	107.1
carboxy	CC(C)(C)CC(O)CC(=O)O	CC(C)(C)CC([O])CC(=O)O + [H]	108.3